Bond dissociation enthalpies (calculated, gas phase, 298.15 K, from a machine-learned potential, ±0.5 kcal/mol):

CC(C)C(Nc1nccnn1)c1ccccc1:

| bond | radicals formed | bond dissociation enthalpy (kcal/mol) |
| --- | --- | --- |
| C-H | CC(C)C(Nc1nccnn1)c1cc[c]cc1 + [H] (hydrogen atom) | 112.9 |
| C-H | CC(C)C(Nc1nccnn1)c1c[c]ccc1 + [H] (hydrogen atom) | 112.5 |
| C-H | CC(C)C(Nc1nccnn1)c1[c]cccc1 + [H] (hydrogen atom) | 111.8 |
| C-H | CC(C)C(Nc1nc[c]nn1)c1ccccc1 + [H] (hydrogen atom) | 110.4 |
| C-N | CC(C)C([NH])c1ccccc1 + [c]1nccnn1 | 109.4 |
| C-H | CC(C)C(Nc1n[c]cnn1)c1ccccc1 + [H] (hydrogen atom) | 104.5 |
| C-H | [CH2]C(C)C(Nc1nccnn1)c1ccccc1 + [H] (hydrogen atom) | 101.2 |
| N-H | CC(C)C([N]c1nccnn1)c1ccccc1 + [H] (hydrogen atom) | 100.3 |
| C-H | C[C](C)C(Nc1nccnn1)c1ccccc1 + [H] (hydrogen atom) | 97.4 |
| C-C | CC(C)[CH]Nc1nccnn1 + [c]1ccccc1 (phenyl radical) | 94.9 |
| C-C | [CH3] (methyl radical) + C[CH]C(Nc1nccnn1)c1ccccc1 | 88.8 |
| C-H | CC(C)[C](Nc1nccnn1)c1ccccc1 + [H] (hydrogen atom) | 87.7 |
| C-N | CC(C)[CH]c1ccccc1 + [NH]c1nccnn1 | 75.8 |
| C-C | C[CH]C (isopropyl radical) + [CH](Nc1nccnn1)c1ccccc1 | 69.6 |

O=CCNC(=O)CCO:

| bond | radicals formed | bond dissociation enthalpy (kcal/mol) |
| --- | --- | --- |
| N-H | O=CC[N]C(=O)CCO + [H] (hydrogen atom) | 110.6 |
| O-H | [O]CCC(=O)NCC=O + [H] (hydrogen atom) | 107.9 |
| C-N | [NH]CC=O + O=[C]CCO | 99.2 |
| C-O | [CH2]CC(=O)NCC=O + [OH] (hydroxyl radical) | 97.1 |
| C-H | O=CCNC(=O)[CH]CO + [H] (hydrogen atom) | 96.0 |
| C-H | O=CCNC(=O)C[CH]O + [H] (hydrogen atom) | 93.8 |
| C-C | O=[C]NCC=O + [CH2]CO | 91.7 |
| C-H | O=[C]CNC(=O)CCO + [H] (hydrogen atom) | 91.2 |
| C-N | [CH2]C=O + [NH]C(=O)CCO | 90.8 |
| C-C | [CH2]C(=O)NCC=O + [CH2]O | 85.9 |
| C-H | O=C[CH]NC(=O)CCO + [H] (hydrogen atom) | 80.4 |
| C-C | [CH]=O (formyl radical) + [CH2]NC(=O)CCO | 77.9 |

O=C(CCl)Cc1ccccc1:

| bond | radicals formed | bond dissociation enthalpy (kcal/mol) |
| --- | --- | --- |
| C-H | O=C(CCl)Cc1[c]cccc1 + [H] (hydrogen atom) | 113.1 |
| C-H | O=C(CCl)Cc1cc[c]cc1 + [H] (hydrogen atom) | 113.0 |
| C-H | O=C(CCl)Cc1c[c]ccc1 + [H] (hydrogen atom) | 112.8 |
| C-C | [CH2]C(=O)CCl + [c]1ccccc1 (phenyl radical) | 96.7 |
| C-H | O=C([CH]Cl)Cc1ccccc1 + [H] (hydrogen atom) | 90.0 |
| C-H | O=C([CH]c1ccccc1)CCl + [H] (hydrogen atom) | 83.8 |
| C-C | O=[C]Cc1ccccc1 + [CH2]Cl | 80.7 |
| C-Cl | [CH2]C(=O)Cc1ccccc1 + [Cl] (chlorine atom) | 76.5 |
| C-C | O=[C]CCl + [CH2]c1ccccc1 (benzyl radical) | 72.2 |